**Calculated binding of pairs of molecules (gas phase, best geometry found, against the relaxed molecules far apart, ±0.004 eV)**

| pair | interaction energy (eV) | closest contact |
| --- | --- | --- |
| C#CC(C)(C)C with CC | -0.079 | H···H 2.52 Å |

24
C#CC(C)(C)C and CC, interaction energy -0.079 eV
C -1.639 -1.844 1.244
C -1.070 -1.475 0.246
C -0.373 -1.027 -0.968
C -0.844 0.384 -1.331
C 1.136 -1.019 -0.706
C -0.693 -1.990 -2.115
H -2.140 -2.170 2.121
H -0.330 0.721 -2.231
H -1.917 0.396 -1.519
H -0.630 1.084 -0.525
H 1.383 -0.350 0.118
H 1.488 -2.018 -0.455
H 1.662 -0.679 -1.599
H -1.763 -2.009 -2.315
H -0.175 -1.668 -3.019
H -0.371 -3.001 -1.871
C 0.130 1.859 2.184
C 1.439 2.305 1.547
H 0.158 1.983 3.266
H -0.710 2.442 1.807
H -0.079 0.810 1.976
H 1.413 2.190 0.464
H 2.279 1.721 1.920
H 1.645 3.353 1.760